Bonds broken and formed (calculated, isolated molecules, 298.15 K, bond dissociation enthalpies in kJ/mol, from a machine-learned potential, ±2 kJ/mol):

N#Cc1ccc(C(N)=O)s1 + [H][H] (hydrogen) -> NC(=O)c1cccs1 (2-carbamoylthiophene) + C#N (hydrogen cyanide): ΔH -15.9 kJ/mol
  broken: C-C in N#Cc1ccc(C(N)=O)s1 568.8, H-H in [H][H] (hydrogen) 435.4
  formed: C-H in NC(=O)c1cccs1 (2-carbamoylthiophene) 491.8, C-H in C#N (hydrogen cyanide) 528.3